Bonds broken and formed, computed (gas phase, 298.15 K, bond dissociation enthalpies in kcal/mol, ±0.5 kcal/mol)

CC(=O)CCOB(O)O + C (methane) -> CCOB(O)O + CC(C)=O (acetone); broken C-C in CC(=O)CCOB(O)O 83.0, C-H in C (methane) 104.7; formed C-C in CCOB(O)O 88.7, C-H in CC(C)=O (acetone) 96.4; ΔH 187.7 - 185.1 = 2.6 kcal/mol

CC(=O)NCOB(O)O + O (water) -> CC(=O)O (acetic acid) + NCOB(O)O; broken C-N in CC(=O)NCOB(O)O 98.8, O-H in O (water) 118.6; formed C-O in CC(=O)O (acetic acid) 109.3, N-H in NCOB(O)O 103.6; ΔH 217.4 - 212.9 = 4.5 kcal/mol

CCCOB(O)O + C (methane) -> CC(C)COB(O)O + [H][H] (hydrogen); broken C-H in CCCOB(O)O 99.7, C-H in C (methane) 104.7; formed C-C in CC(C)COB(O)O 89.5, H-H in [H][H] (hydrogen) 104.1; ΔH 204.4 - 193.6 = 10.8 kcal/mol